Relaxed molecules: computed positions (Å); atoms in the order of the SMILES, hydrogens last

atom x y z
C1 3.282 -1.297 -1.691
C2 1.951 -1.257 -1.549
C3 1.103 -0.390 -2.352
C4 -0.233 -0.286 -2.275
C5 -1.136 -1.037 -1.345
O6 -1.839 -0.151 -0.482
C7 -1.019 0.422 0.533
C8 -0.658 -0.612 1.557
C9 0.591 -0.897 1.925
C10 -1.824 1.565 1.132
C11 -1.035 2.371 2.153
H12 3.783 -0.682 -2.427
H13 3.895 -1.941 -1.078
H14 1.483 -1.884 -0.802
H15 1.622 0.228 -3.077
H16 -0.734 0.423 -2.923
H17 -1.910 -1.550 -1.914
H18 -0.592 -1.784 -0.765
H19 -0.100 0.821 0.087
H20 -1.496 -1.132 2.008
H21 0.804 -1.634 2.686
H22 1.434 -0.388 1.473
H23 -2.144 2.203 0.307
H24 -2.728 1.151 1.583
H25 -0.726 1.753 2.993
H26 -0.136 2.793 1.703
H27 -1.634 3.194 2.540

SMILES: C=C/C=C\CO[C@H](C=C)CC

---

atom x y z
C1 1.541 -1.853 -1.036
C2 1.414 -0.659 -0.458
C3 2.433 -0.116 0.498
C4 0.181 0.186 -0.761
C5 -1.080 -0.328 -0.061
C6 -1.080 -0.258 1.470
C7 -2.511 -0.092 1.973
C8 -0.457 -1.491 2.118
O9 -0.161 0.143 -2.132
C10 0.824 0.665 -3.009
O11 0.513 1.503 -0.372
C12 -0.524 2.455 -0.528
H13 0.803 -2.215 -1.739
H14 2.390 -2.487 -0.822
H15 3.208 -0.857 0.680
H16 1.978 0.161 1.448
H17 2.889 0.788 0.098
H18 -1.237 -1.357 -0.392
H19 -1.912 0.254 -0.460
H20 -0.507 0.624 1.772
H21 -2.541 -0.049 3.062
H22 -3.124 -0.937 1.655
H23 -2.968 0.818 1.584
H24 -0.465 -1.397 3.204
H25 0.569 -1.656 1.797
H26 -1.033 -2.380 1.854
H27 0.419 0.560 -4.012
H28 1.759 0.109 -2.935
H29 1.018 1.718 -2.804
H30 -1.287 2.347 0.246
H31 -0.057 3.431 -0.428
H32 -0.995 2.374 -1.507

SMILES: C=C(C)C(CC(C)C)(OC)OC

---

atom x y z
C1 -0.408 4.123 -0.911
C2 0.792 3.311 -1.269
O3 1.805 3.692 -1.771
O4 0.571 1.986 -0.930
C5 1.575 1.118 -1.208
N6 1.535 -0.120 -0.931
O7 0.307 -0.430 -0.305
C8 0.238 -1.739 0.061
O9 1.120 -2.536 -0.083
C10 -1.127 -2.004 0.636
C11 -1.197 -2.959 1.823
N12 -0.320 -3.987 1.814
O13 -2.051 -2.803 2.674
H14 -1.271 3.750 -1.457
H15 -0.616 4.013 0.151
H16 -0.225 5.163 -1.157
H17 2.456 1.508 -1.694
H18 -1.724 -2.442 -0.166
H19 -1.605 -1.077 0.932
H20 -0.312 -4.590 2.615
H21 0.458 -3.972 1.175

SMILES: CC(=O)O/C=N\OC(=O)CC(N)=O

---

atom x y z
Cl1 0.721 -2.976 2.207
C2 0.759 -2.365 0.585
C3 1.439 -1.187 0.316
C4 1.455 -0.702 -0.987
C5 0.797 -1.378 -2.012
C6 0.747 -0.789 -3.383
S7 -0.812 0.118 -3.715
S8 -0.916 1.444 -2.184
C9 -1.912 0.544 -0.951
C10 -2.145 1.435 0.272
C11 -0.950 1.518 1.185
C12 -0.811 0.613 2.236
C13 0.296 0.658 3.076
C14 1.290 1.608 2.866
C15 1.164 2.513 1.817
C16 0.050 2.471 0.985
C17 0.127 -2.565 -1.715
C18 0.105 -3.067 -0.421
H19 1.929 -0.648 1.113
H20 1.969 0.225 -1.201
H21 1.577 -0.107 -3.550
H22 0.763 -1.557 -4.156
H23 -1.392 -0.370 -0.671
H24 -2.857 0.289 -1.428
H25 -2.443 2.434 -0.055
H26 -2.987 1.019 0.826
H27 -1.577 -0.135 2.401
H28 0.386 -0.053 3.886
H29 2.152 1.647 3.518
H30 1.929 3.259 1.650
H31 -0.047 3.185 0.178
H32 -0.398 -3.095 -2.500
H33 -0.411 -3.986 -0.189

SMILES: Clc1ccc(CSSCCc2ccccc2)cc1

---

atom x y z
C1 2.678 0.254 -3.405
C2 1.586 -0.072 -2.425
C3 0.448 -0.770 -2.832
C4 -0.546 -1.100 -1.924
C5 -0.451 -0.730 -0.578
C6 -1.544 -1.113 0.334
C7 -2.081 -0.402 1.336
C8 -1.718 0.977 1.789
C9 -1.144 0.983 3.203
N10 0.110 0.234 3.243
C11 0.695 -0.047 -0.165
C12 1.692 0.277 -1.081
H13 3.333 1.031 -3.016
H14 2.265 0.597 -4.352
H15 3.289 -0.626 -3.612
H16 0.342 -1.060 -3.870
H17 -1.420 -1.645 -2.261
H18 -1.993 -2.077 0.120
H19 -2.900 -0.867 1.879
H20 -2.624 1.589 1.791
H21 -1.009 1.439 1.104
H22 -0.933 2.011 3.500
H23 -1.904 0.594 3.893
H24 0.498 0.244 4.177
H25 -0.065 -0.737 3.010
H26 0.823 0.212 0.877
H27 2.572 0.805 -0.738

SMILES: Cc1ccc(/C=C\CCN)cc1

---

atom x y z
C1 2.278 0.427 2.013
C2 1.194 0.951 1.101
C3 1.561 2.189 0.266
O4 1.985 3.287 0.500
N5 1.254 1.537 -0.902
C6 0.993 0.238 -0.276
C7 -0.346 -0.376 -0.551
C8 -0.487 -1.761 -0.554
C9 -1.730 -2.354 -0.748
C10 -2.838 -1.542 -0.945
Cl11 -4.390 -2.267 -1.195
C12 -2.722 -0.158 -0.953
C13 -1.474 0.418 -0.754
H14 1.996 -0.534 2.441
H15 3.215 0.302 1.470
H16 2.454 1.128 2.827
H17 0.247 1.083 1.624
H18 1.453 1.781 -1.859
H19 1.786 -0.490 -0.465
H20 0.382 -2.388 -0.407
H21 -1.840 -3.427 -0.752
H22 -3.596 0.454 -1.114
H23 -1.375 1.496 -0.764

SMILES: C[C@H]1C(=O)N[C@@H]1c1ccc(Cl)cc1